Bonds broken and formed, computed (isolated molecules, 298.15 K, bond dissociation enthalpies in kJ/mol, ±2 kJ/mol)

N#CN1CCN(Cl)CC1 + water, O → N#CN1CCN(O)CC1 + hydrogen chloride, Cl
Broken: N-Cl in N#CN1CCN(Cl)CC1 239, O-H in water, O 496
Formed: N-O in N#CN1CCN(O)CC1 264, Cl-H in hydrogen chloride, Cl 431
ΔH = 735 - 695 = 40 kJ/mol

NC(=O)N1CCN(Cc2ccccc2)CC1 + water, O → phenol, Oc1ccccc1 + CN1CCN(C(N)=O)CC1
Broken: C-C in NC(=O)N1CCN(Cc2ccccc2)CC1 402, O-H in water, O 496
Formed: C-O in phenol, Oc1ccccc1 466, C-H in CN1CCN(C(N)=O)CC1 390
ΔH = 898 - 856 = 42 kJ/mol

NC(=O)N1CCN(S)CC1 + chlorine, ClCl → SN1CCN(Cl)CC1 + NC(=O)Cl
Broken: N-C in NC(=O)N1CCN(S)CC1 373, Cl-Cl in chlorine, ClCl 242
Formed: N-Cl in SN1CCN(Cl)CC1 242, C-Cl in NC(=O)Cl 353
ΔH = 615 - 595 = 20 kJ/mol

NCN1CCN(C(N)=O)CC1 + chloromethane, CCl → methane, C + NCN1CCN(C(N)=O)C(Cl)C1
Broken: H-C in NCN1CCN(C(N)=O)CC1 390, C-Cl in chloromethane, CCl 350
Formed: H-C in methane, C 438, C-Cl in NCN1CCN(C(N)=O)C(Cl)C1 337
ΔH = 740 - 775 = -35 kJ/mol